# Conformers of C=C(C)/C=C(\Oc1ccccc1)C1CC1 (computed, isolated molecules, atoms numbered as in the SMILES, hydrogens last, ±0.1 kcal/mol)

conformer: shape, ΔE (kcal/mol)
1: C1-C2-C4-C5 175°; C4-C5-O6-C7 -91°; C5-O6-C7-C8 -173°; C4-C5-C13-C14 -137°, 0.00
2: C1-C2-C4-C5 178°; C4-C5-O6-C7 114°; C5-O6-C7-C8 161°; C4-C5-C13-C14 23°, 1.24
3: C1-C2-C4-C5 174°; C4-C5-O6-C7 122°; C5-O6-C7-C8 -29°; C4-C5-C13-C14 -65°, 1.68
4: C1-C2-C4-C5 -177°; C4-C5-O6-C7 -119°; C5-O6-C7-C8 -164°; C4-C5-C13-C14 39°, 1.72